## Bond dissociation enthalpy by substituent, calculated (gas phase, 298.15 K, ±0.02 eV)

substituent,molecule,product,bond dissociation enthalpy (eV)
bromo,Brc1nccc(-c2ccncc2)n1,Brc1n[c]cc(-c2ccncc2)n1 + [H],4.678
isopropenyl,C=C(C)c1nccc(-c2ccncc2)n1,C=C(C)c1n[c]cc(-c2ccncc2)n1 + [H],4.606
cyanomethyl,N#CCc1nccc(-c2ccncc2)n1,N#CCc1n[c]cc(-c2ccncc2)n1 + [H],4.678
allyl,C=CCc1nccc(-c2ccncc2)n1,C=CCc1n[c]cc(-c2ccncc2)n1 + [H],4.628
hydroxy,Oc1nccc(-c2ccncc2)n1,Oc1n[c]cc(-c2ccncc2)n1 + [H],4.676
H,c1cc(-c2ccncn2)ccn1,[c]1cc(-c2ccncc2)ncn1 + [H],4.641
difluoromethyl,FC(F)c1nccc(-c2ccncc2)n1,FC(F)c1n[c]cc(-c2ccncc2)n1 + [H],4.687

substituent,molecule,product,bond dissociation enthalpy (eV)
phenoxy,CS(=O)(=O)CPOc1ccccc1,CS(=O)(=O)[CH]POc1ccccc1 + [H],4.256
H,CS(=O)(=O)CP,CS(=O)(=O)[CH]P + [H],4.219
dimethylphosphino,CP(C)PCS(C)(=O)=O,CP(C)P[CH]S(C)(=O)=O + [H],4.100
2-hydroxyethyl,CS(=O)(=O)CPCCO,CS(=O)(=O)[CH]PCCO + [H],4.225
4-pyridyl,CS(=O)(=O)CPc1ccncc1,CS(=O)(=O)[CH]Pc1ccncc1 + [H],4.210
2-thienyl,CS(=O)(=O)CPc1cccs1,CS(=O)(=O)[CH]Pc1cccs1 + [H],4.179

substituent,molecule,product,bond dissociation enthalpy (eV)
methylsulfonyl,CS(=O)(=O)COC(=O)C(O)C(N)=O,CS(=O)(=O)COC(=O)[CH]C(N)=O + [OH],3.934
vinyl,C=CCOC(=O)C(O)C(N)=O,C=CCOC(=O)[CH]C(N)=O + [OH],3.803
methoxycarbonyl,COC(=O)COC(=O)C(O)C(N)=O,COC(=O)COC(=O)[CH]C(N)=O + [OH],3.852
dimethylamino,CN(C)COC(=O)C(O)C(N)=O,CN(C)COC(=O)[CH]C(N)=O + [OH],3.817
mercapto,NC(=O)C(O)C(=O)OCS,NC(=O)[CH]C(=O)OCS + [OH],3.796
methylthio,CSCOC(=O)C(O)C(N)=O,CSCOC(=O)[CH]C(N)=O + [OH],3.847
chloro,NC(=O)C(O)C(=O)OCCl,NC(=O)[CH]C(=O)OCCl + [OH],3.798
trifluoromethyl,NC(=O)C(O)C(=O)OCC(F)(F)F,NC(=O)[CH]C(=O)OCC(F)(F)F + [OH],3.789
cyano,N#CCOC(=O)C(O)C(N)=O,N#CCOC(=O)[CH]C(N)=O + [OH],3.818
hydroxy,NC(=O)C(O)C(=O)OCO,NC(=O)[CH]C(=O)OCO + [OH],3.793
tert-butyl,CC(C)(C)COC(=O)C(O)C(N)=O,CC(C)(C)COC(=O)[CH]C(N)=O + [OH],3.821
hydroxymethyl,NC(=O)C(O)C(=O)OCCO,NC(=O)[CH]C(=O)OCCO + [OH],3.992
acetamido,CC(=O)NCOC(=O)C(O)C(N)=O,CC(=O)NCOC(=O)[CH]C(N)=O + [OH],3.877
methyl,CCOC(=O)C(O)C(N)=O,CCOC(=O)[CH]C(N)=O + [OH],3.789
H,COC(=O)C(O)C(N)=O,COC(=O)[CH]C(N)=O + [OH],3.794
isopropyl,CC(C)COC(=O)C(O)C(N)=O,CC(C)COC(=O)[CH]C(N)=O + [OH],3.815
nitro,NC(=O)C(O)C(=O)OC[N+](=O)[O-],NC(=O)[CH]C(=O)OC[N+](=O)[O-] + [OH],3.822
fluoro,NC(=O)C(O)C(=O)OCF,NC(=O)[CH]C(=O)OCF + [OH],3.794
formyl,NC(=O)C(O)C(=O)OCC=O,NC(=O)[CH]C(=O)OCC=O + [OH],3.834
carboxy,NC(=O)C(O)C(=O)OCC(=O)O,NC(=O)[CH]C(=O)OCC(=O)O + [OH],3.869
carbamoyl,NC(=O)COC(=O)C(O)C(N)=O,NC(=O)[CH]C(=O)OCC(N)=O + [OH],3.986
methoxy,COCOC(=O)C(O)C(N)=O,COCOC(=O)[CH]C(N)=O + [OH],3.843
ethyl,CCCOC(=O)C(O)C(N)=O,CCCOC(=O)[CH]C(N)=O + [OH],3.808
phenyl,NC(=O)C(O)C(=O)OCc1ccccc1,NC(=O)[CH]C(=O)OCc1ccccc1 + [OH],3.816
amino,NCOC(=O)C(O)C(N)=O,NCOC(=O)[CH]C(N)=O + [OH],3.812
benzyl,NC(=O)C(O)C(=O)OCCc1ccccc1,NC(=O)[CH]C(=O)OCCc1ccccc1 + [OH],3.827
cyclopropyl,NC(=O)C(O)C(=O)OCC1CC1,NC(=O)[CH]C(=O)OCC1CC1 + [OH],3.800
bromo,NC(=O)C(O)C(=O)OCBr,NC(=O)[CH]C(=O)OCBr + [OH],3.799
acetoxy,CC(=O)OCOC(=O)C(O)C(N)=O,CC(=O)OCOC(=O)[CH]C(N)=O + [OH],3.827
acetyl,CC(=O)COC(=O)C(O)C(N)=O,CC(=O)COC(=O)[CH]C(N)=O + [OH],3.862
aminomethyl,NCCOC(=O)C(O)C(N)=O,NCCOC(=O)[CH]C(N)=O + [OH],3.892
ethynyl,C#CCOC(=O)C(O)C(N)=O,C#CCOC(=O)[CH]C(N)=O + [OH],3.803